**Geometry of O=S(=O)(N[C@@]12CCOC[C@H]1C2)c1ccccc1, C12H15NO3S, calculated (gas phase, Å, at the energy minimum)**

32
O=S(=O)(N[C@@]12CCOC[C@H]1C2)c1ccccc1
C -0.61 -1.69 -2.13
C -0.11 1.95 2.02
H 0.83 2.63 -1.42
C 0.47 -2.53 -0.12
H 1.02 0.36 -0.75
O -0.59 2.97 -0.05
C 1.49 -3.06 -0.90
H -2.03 2.78 1.39
C -0.57 -1.85 -0.74
C -0.16 0.56 2.58
S -1.82 -1.09 0.24
H -1.44 -1.17 -2.58
C 0.42 -2.22 -2.90
C -0.06 0.74 1.09
H -1.57 1.05 -0.31
N -1.34 0.46 0.47
H -1.09 0.11 2.90
H 0.71 0.29 3.16
H 0.46 -2.65 0.95
C 0.74 2.52 -0.34
H 2.30 -3.60 -0.43
C 1.03 1.04 0.10
O -3.01 -0.99 -0.55
H 2.26 -3.32 -2.89
H 0.90 2.34 2.14
H 1.46 3.19 0.13
O -1.81 -1.75 1.51
H -0.78 3.99 1.76
H 2.02 0.99 0.56
C 1.47 -2.90 -2.28
H 0.39 -2.12 -3.97
C -0.97 2.99 1.36

Rotational constants (GHz): 0.711, 0.349, 0.307